**Calculated bonds broken and formed (isolated molecules, 298.15 K, bond dissociation enthalpies in kJ/mol, ±2 kJ/mol)**

COS(=O)(=O)OCCF + ammonia (N) → NCCF + COS(=O)(=O)O; broken C-O in COS(=O)(=O)OCCF 374.5, N-H in ammonia (N) 448.6; formed C-N in NCCF 364.2, O-H in COS(=O)(=O)O 455.6; ΔH 823.1 - 819.8 = 3.3 kJ/mol

COS(=O)(=O)OCCO + water (O) → O=S(=O)(O)OCCO + methanol (CO); broken S-O in COS(=O)(=O)OCCO 355.0, O-H in water (O) 496.4; formed S-O in O=S(=O)(O)OCCO 404.3, O-H in methanol (CO) 438.1; ΔH 851.4 - 842.4 = 9.0 kJ/mol

COS(=O)(=O)OCCl + hydrogen peroxide (OO) → O=S(=O)(OCO)OCCl + water (O); broken C-H in COS(=O)(=O)OCCl 428.0, O-O in hydrogen peroxide (OO) 209.5; formed C-O in O=S(=O)(OCO)OCCl 422.3, H-O in water (O) 496.4; ΔH 637.5 - 918.7 = -281.2 kJ/mol

COS(=O)(=O)OCN + chlorine (ClCl) → hydrogen chloride (Cl) + NCOS(=O)(=O)OCCl; broken H-C in COS(=O)(=O)OCN 424.5, Cl-Cl in chlorine (ClCl) 242.0; formed H-Cl in hydrogen chloride (Cl) 431.1, C-Cl in NCOS(=O)(=O)OCCl 345.9; ΔH 666.5 - 777.0 = -110.5 kJ/mol

C#CCOS(C)(=O)=O + ammonia (N) → aminoacetylene (C#CN) + methyl methanesulfonate (COS(C)(=O)=O); broken C-C in C#CCOS(C)(=O)=O 506.7, N-H in ammonia (N) 448.6; formed C-N in aminoacetylene (C#CN) 505.5, C-H in methyl methanesulfonate (COS(C)(=O)=O) 418.9; ΔH 955.3 - 924.4 = 30.9 kJ/mol

C=CCOS(C)(=O)=O + methane (C) → C=C(C)COS(C)(=O)=O + hydrogen ([H][H]); broken C-H in C=CCOS(C)(=O)=O 460.1, C-H in methane (C) 438.0; formed C-C in C=C(C)COS(C)(=O)=O 426.7, H-H in hydrogen ([H][H]) 435.4; ΔH 898.1 - 862.1 = 36.0 kJ/mol